# Geometry (computed, gas phase, Å, at the energy minimum)

23
C5H9N3O3S3
O -0.976 -0.630 0.500
H -0.930 3.117 -3.824
H -1.168 -3.233 0.653
C -0.850 1.652 -2.484
H 1.651 1.319 1.109
H -0.898 -2.529 2.256
H -1.275 1.601 -4.465
H 2.986 0.328 0.720
N 1.987 0.404 0.834
O 0.712 -0.293 2.872
S 1.383 -0.818 1.725
O 2.413 -1.802 1.836
C 0.110 -1.534 0.658
H 0.597 -1.728 -0.300
H 0.379 -3.493 1.487
H -0.808 1.424 2.002
C -0.859 0.322 -0.461
S -0.918 -0.057 -2.168
C -0.810 1.665 -0.286
N -0.806 2.420 -1.441
S -0.729 2.524 1.238
C -0.426 -2.785 1.310
N -0.765 2.124 -3.773
SMILES: C[C@@H](Oc1sc(N)nc1S)S(N)(=O)=O

43
C13H20N3O5PS
N -2.170 0.427 2.810
H -1.639 -3.956 -0.947
O -1.134 1.662 4.397
O 4.779 3.152 1.322
H 0.406 -5.178 -2.644
C -0.017 -1.879 -1.866
C -1.206 0.537 -0.964
H -2.527 1.548 -2.312
H -3.182 0.039 -1.657
C -1.213 -4.144 -1.933
H -1.966 -4.696 -2.497
O 2.279 0.771 1.235
H 0.351 -1.068 -2.494
H -2.677 -0.063 3.525
H -2.468 0.365 1.853
H 0.873 -2.422 -1.542
C -0.866 2.129 0.797
C 1.704 0.080 0.209
C -2.281 0.526 -2.027
N -0.060 -5.019 -1.760
H -0.509 -3.020 -3.620
C -0.722 2.256 2.155
H 0.622 -4.611 -1.137
C -0.948 -2.814 -2.640
C -1.364 1.441 3.221
H 0.298 -0.489 1.707
O 2.036 0.205 -0.939
H 1.115 -1.814 0.910
C 0.643 -0.842 0.736
H -0.302 1.023 -1.338
H 0.445 3.530 3.511
H -1.933 -0.006 -2.911
S 0.081 3.294 -0.070
H 1.433 4.725 1.371
C 0.700 3.937 1.403
O -1.722 1.295 0.159
N 3.921 2.165 1.830
C 0.188 3.304 2.489
C 3.213 1.707 0.886
P -0.820 -1.180 -0.350
H -1.907 -2.322 -2.826
H 5.280 3.403 2.101
H 3.267 2.002 -0.152
SMILES: C[C@@H](Oc1sccc1C(N)=O)[P@@](CCCN)CC(=O)O/C=N/O

43
C13H20N3O5PS
H -0.905 3.958 -4.095
H 1.397 2.815 -4.711
C 0.200 1.887 0.543
O -3.935 -0.890 0.036
P 1.342 -0.645 -0.006
N -3.886 -1.466 -1.244
C 0.696 2.505 -3.955
C 3.494 -1.454 3.498
H -4.028 2.395 -0.885
C 2.967 -1.593 2.077
C -0.490 3.080 -3.624
H 2.134 -2.615 4.488
H 3.891 -0.447 3.635
H 1.207 -3.067 0.033
H 0.999 2.314 -0.064
C -0.142 0.476 0.113
H 4.326 -2.151 3.639
N -3.089 2.125 -1.115
H -2.582 -2.488 -2.416
C -2.770 -2.033 -1.457
C -0.439 1.321 -2.122
H -2.794 1.179 -0.941
C 0.456 -2.287 0.137
H 2.392 0.461 1.844
O -0.319 -2.827 -2.079
H 0.518 1.880 1.584
C -0.540 -2.457 -0.963
C -2.471 2.887 -2.057
C 1.932 -0.524 1.735
H 2.722 -1.409 5.396
O -0.834 0.437 -1.169
C -1.160 2.403 -2.563
H 3.804 -1.539 1.377
H -0.874 0.041 0.796
H 2.530 -2.590 1.966
S 1.040 1.120 -2.995
N 2.411 -1.642 4.463
H -0.681 2.522 0.457
H -4.846 -0.593 0.078
H 1.097 -0.577 2.437
O -2.943 3.938 -2.459
H -0.038 -2.358 1.106
O -1.791 -2.092 -0.516
SMILES: C[C@@H](Oc1sccc1C(N)=O)[P@@](CCCN)CC(=O)O/C=N\O

43
C13H20N3O5PS
H -5.085 -1.531 1.669
H -1.504 0.017 -2.410
C -2.999 -1.143 1.535
N -4.769 -0.387 -0.032
N 2.743 -1.707 -2.482
H -0.085 2.088 -1.109
H -1.015 3.538 0.689
C -0.262 1.687 -0.105
H -4.661 0.129 2.048
P -1.924 0.877 -0.188
H 0.719 3.303 0.935
O 4.344 -1.203 1.544
H 3.598 -0.414 -3.488
C 3.161 0.377 0.265
H -2.892 -1.578 2.532
O 0.538 -1.168 -2.053
H 4.806 2.619 -1.645
H -0.957 -0.472 1.598
C 2.039 1.053 -0.147
H -2.549 -1.038 -1.435
O 0.768 0.722 0.184
H -5.758 -0.514 -0.198
C -1.624 -0.459 -1.439
S 2.421 2.359 -1.217
C 4.344 0.940 -0.304
C -4.446 -0.702 1.366
C 3.257 -0.793 1.173
H -4.563 0.582 -0.238
H -0.437 2.403 1.921
C 4.102 2.003 -1.113
H -2.117 0.716 2.178
O 2.686 -0.518 -3.207
H 5.321 0.541 -0.084
C -0.247 2.803 0.926
C 1.640 -1.968 -1.915
H 1.224 -1.160 1.114
N 2.091 -1.365 1.576
H 2.176 -2.234 2.072
H -2.786 -1.939 0.821
C -1.941 -0.043 1.411
H 1.550 -2.852 -1.305
C -0.479 -1.376 -1.163
O -0.426 -2.193 -0.282
SMILES: C[C@@H](Oc1sccc1C(N)=O)[P@](CCCN)CC(=O)O/C=N\O

40
C12H18N4O5S
O 4.458 1.046 3.139
O 2.880 1.784 1.841
C 0.324 -0.587 0.848
H -2.920 2.953 -1.525
H -2.715 -1.620 -2.455
H 0.882 1.309 -0.798
C 1.117 -0.678 1.955
H -0.185 0.036 -2.159
H -1.066 0.961 1.332
H 0.483 -2.288 -2.025
H -0.865 -2.623 -3.784
H -1.284 2.524 -1.058
H 2.785 -0.540 3.897
C -0.925 -0.651 -1.740
H 0.818 2.059 0.624
H 2.962 1.446 5.403
H -0.949 -2.706 -1.098
C 0.549 -1.713 0.013
H -2.051 -1.838 -4.814
C -1.607 0.027 -0.532
N -2.220 2.257 -1.338
N 3.297 1.141 2.786
H 1.357 0.706 5.550
O 1.101 0.228 2.974
O -0.207 -0.909 -4.594
C -1.922 -0.980 -2.850
C -0.555 0.565 0.453
O -3.846 0.718 -0.993
C -0.205 -1.920 -1.265
S 2.062 -2.114 1.879
H -2.411 -0.061 -3.182
H 1.560 2.180 4.588
N 1.445 -2.591 0.425
C -1.288 -1.658 -4.053
C -2.669 1.038 -0.954
C 2.028 1.245 4.887
H -2.178 -0.741 -0.004
H -0.558 -0.083 -4.931
C 2.286 0.401 3.667
N 0.233 1.676 -0.111
SMILES: C[C@@H](Oc1snc2c1[C@@H](N)[C@@H](C(N)=O)[C@H](CCO)C2)[N+](=O)[O-]

40
C12H18N4O5S
O 3.771 -1.495 0.617
H -5.369 -0.456 -1.776
C -0.582 -0.220 0.246
H -4.542 -1.396 -0.515
H -1.166 -2.123 -0.226
H -3.045 0.519 -0.047
C 1.742 0.724 0.494
H -0.970 0.548 0.921
C -4.848 -0.400 -0.822
H -5.500 0.030 -0.068
O -3.960 2.280 -2.422
C 4.191 -0.127 0.671
O -2.850 -0.052 -2.022
C 0.849 -0.515 0.724
H 1.255 -1.353 0.152
H 4.468 -2.010 0.209
H 2.421 -2.099 1.989
H 3.461 1.758 1.237
H 2.442 1.852 -1.229
N 0.541 1.311 -2.979
C -0.550 0.320 -1.158
C 0.778 -0.904 2.194
C 0.627 0.872 -1.738
N -4.035 1.878 -1.277
C -1.564 0.385 -2.085
N 1.630 -1.887 2.576
H 2.923 0.474 2.290
H 2.562 0.107 -1.399
H 5.075 -0.034 1.305
N -1.497 -1.354 0.343
H -1.532 -1.671 1.304
S -0.996 1.107 -3.528
H 1.174 1.578 0.879
H 4.459 0.213 -0.332
O -4.447 2.508 -0.316
C -3.609 0.441 -0.969
C 3.082 0.733 1.242
O -0.017 -0.385 2.961
H 1.692 -2.070 3.562
C 1.934 0.912 -1.009
SMILES: C[C@@H](Oc1snc2c1[C@@H](N)[C@H](C(N)=O)[C@@H](CCO)C2)[N+](=O)[O-]